Calculated reaction enthalpies from bond strengths (gas phase, 298.15 K, bond dissociation enthalpies in kcal/mol, ±0.7 kcal/mol):

C#Cc1[nH]c(C#N)c2c1SC(Cc1ncn[nH]1)C2N(C)C + Cl → C#Cc1[nH]c(C#N)c2c1SC(Cc1ncn[nH]1)C2N(C)CCl + [H][H]: ΔH 14.9 kcal/mol
  broken: C-H in C#Cc1[nH]c(C#N)c2c1SC(Cc1ncn[nH]1)C2N(C)C 95.2, Cl-H in Cl 103.0
  formed: C-Cl in C#Cc1[nH]c(C#N)c2c1SC(Cc1ncn[nH]1)C2N(C)CCl 79.2, H-H in [H][H] 104.1